Calculated positions (bohr), relaxed molecules. Atoms in the order of the SMILES, hydrogens last

## CP(C)/C=C\[C@@H](O)Cl

Double bond: C4=C5

Angles: C1–P2–C3 100°, C1–P2–C4 100°, C3–P2–C4 99°, P2–C4–C5 126°, C4–C5–C6 128°, C5–C6–O7 118°, C5–C6–Cl8 106°, O7–C6–Cl8 111°

C6 [C@@H]: H17, O7, Cl8 clockwise seen from C5
C4=C5 Z: P2 and C6 on the same side

18
CP(C)/C=C\[C@@H](O)Cl
C 1.994 -1.324 -3.879
P 1.498 -0.843 -0.490
C 3.747 1.722 0.103
C -1.393 1.007 -0.580
C -3.330 0.799 1.027
C -3.631 -1.052 3.158
O -2.522 -3.371 2.919
Cl -2.507 0.607 6.003
H 0.617 -2.674 -4.595
H 1.818 0.444 -4.924
H 3.877 -2.098 -4.186
H 3.502 3.270 -1.238
H 5.665 0.990 -0.054
H 3.473 2.431 2.014
H -1.499 2.494 -1.998
H -4.880 2.132 0.886
H -5.616 -1.367 3.555
H -0.812 -3.167 2.279

## c1csc(-c2cnn[nH]2)c1

Aromatic bonds: C1:C2, C1:C10, C2:S3, S3:C4, C4:C10, C5:C6, C5:N9, C6:N7, N7:N8, N8:N9

Angles: C2–C1–C10 112°, C1–C2–S3 112°, C2–S3–C4 92°, S3–C4–C5 120°, S3–C4–C10 111°, C5–C4–C10 129°, C4–C5–C6 133°, C4–C5–N9 124°, C6–C5–N9 103°, C5–C6–N7 109°, C6–N7–N8 109°, N7–N8–N9 107°, C5–N9–N8 112°, C1–C10–C4 113°

15
c1csc(-c2cnn[nH]2)c1
C -2.703 -1.383 3.749
C -0.548 -2.544 4.562
S 1.903 -2.102 2.504
C 0.060 -0.327 0.499
C 1.117 0.713 -1.799
C 3.484 0.608 -2.872
N 3.471 1.943 -5.066
N 1.224 2.872 -5.425
N -0.207 2.140 -3.461
C -2.356 -0.109 1.415
H -4.465 -1.437 4.771
H -0.268 -3.635 6.256
H 5.156 -0.329 -2.201
H -2.028 2.667 -3.397
H -3.840 0.923 0.467

## [SiH3][C@H]1C=C[C@H](c2ccccc2)C=C1

Double bonds: C3=C4, C12=C13
Aromatic bonds: C6:C7, C6:C11, C7:C8, C8:C9, C9:C10, C10:C11

Angles: Si1–C2–C3 109°, Si1–C2–C13 109°, C3–C2–C13 112°, C2–C3–C4 123°, C3–C4–C5 124°, C4–C5–C6 111°, C4–C5–C12 111°, C6–C5–C12 111°, C5–C6–C7 120°, C5–C6–C11 121°, C7–C6–C11 119°, C6–C7–C8 121°, C7–C8–C9 120°, C8–C9–C10 120°, C9–C10–C11 120°, C6–C11–C10 121°, C5–C12–C13 124°, C2–C13–C12 123°

C5 [C@H]: H20, C6, C12 anticlockwise seen from C4

27
[SiH3][C@H]1C=C[C@H](c2ccccc2)C=C1
Si -0.964 0.146 7.856
C -1.656 -1.352 4.689
C -2.968 0.530 3.039
C -1.869 1.647 1.063
C 0.783 1.085 0.190
C 0.843 0.646 -2.642
C -0.511 -1.355 -3.696
C -0.470 -1.779 -6.286
C 0.928 -0.204 -7.860
C 2.282 1.795 -6.828
C 2.238 2.212 -4.231
C 1.874 -1.148 1.575
C 0.766 -2.262 3.550
H -3.343 1.002 9.045
H 0.273 -1.712 9.535
H 0.726 2.328 7.474
H -2.907 -2.956 5.071
H -4.892 1.029 3.529
H -2.917 3.019 -0.036
H 1.969 2.741 0.562
H -1.597 -2.580 -2.469
H -1.529 -3.337 -7.079
H 0.962 -0.532 -9.875
H 3.374 3.027 -8.036
H 3.294 3.771 -3.431
H 3.647 -1.886 0.864
H 1.670 -3.876 4.429

## CO[C@@H](O)CC1CC1

Angles: C1–O2–C3 113°, O2–C3–O4 112°, O2–C3–C5 107°, O4–C3–C5 112°, C3–C5–C6 113°, C5–C6–C7 119°, C5–C6–C8 120°, C7–C6–C8 60°, C6–C7–C8 60°, C6–C8–C7 60°

C3 [C@@H]: H12, O4, C5 clockwise seen from O2

20
CO[C@@H](O)CC1CC1
C -3.634 1.637 4.236
O -2.609 1.329 1.785
C 0.030 1.569 1.746
O 1.219 -0.341 3.152
C 0.833 1.564 -1.007
C 0.243 -0.892 -2.319
C 1.692 -1.592 -4.648
C 2.132 -3.030 -2.236
H -5.668 1.439 4.062
H -2.906 0.214 5.532
H -3.193 3.514 4.979
H 0.577 3.333 2.678
H 1.084 -1.872 2.179
H -0.122 3.123 -1.959
H 2.864 1.920 -1.088
H -1.727 -1.431 -2.286
H 3.159 -0.310 -5.257
H 0.695 -2.538 -6.154
H 3.896 -2.696 -1.262
H 1.434 -4.943 -2.129

## N[C@@](O)(CC(=O)O)C[C@@H]1CO1

Double bond: C5=O6

Angles: N1–C2–O3 109°, N1–C2–C4 108°, N1–C2–C8 114°, O3–C2–C4 109°, O3–C2–C8 105°, C4–C2–C8 112°, C2–C4–C5 112°, C4–C5–O6 122°, C4–C5–O7 117°, O6–C5–O7 121°, C2–C8–C9 113°, C8–C9–C10 121°, C8–C9–O11 116°, C10–C9–O11 59°, C9–C10–O11 60°, C9–O11–C10 61°

22
N[C@@](O)(CC(=O)O)C[C@@H]1CO1
N 2.432 -3.330 -1.822
C 0.472 -1.449 -1.594
O -0.612 -1.047 -4.014
C -1.571 -2.478 0.199
C -0.594 -2.753 2.873
O 0.609 -4.563 3.550
O -1.057 -0.837 4.458
C 1.443 1.147 -0.763
C -0.561 3.152 -0.761
C -0.560 5.180 1.113
O -2.314 3.117 1.340
H 4.091 -2.567 -2.382
H 2.695 -4.284 -0.182
H -0.549 -2.662 -4.845
H -2.101 -4.348 -0.469
H -3.207 -1.239 0.106
H -1.801 0.575 3.532
H 2.911 1.709 -2.101
H 2.302 1.004 1.106
H -1.493 3.487 -2.550
H -1.436 6.972 0.675
H 0.905 5.208 2.538

## COCCC(=O)CCO

Double bond: C5=O6

Angles: C1–O2–C3 112°, O2–C3–C4 107°, C3–C4–C5 110°, C4–C5–O6 120°, C4–C5–C7 118°, O6–C5–C7 122°, C5–C7–C8 111°, C7–C8–O9 113°

21
COCCC(=O)CCO
C -2.350 -2.864 -3.724
O -1.636 -1.664 -1.448
C -2.937 0.649 -1.072
C -1.784 1.909 1.219
C 0.932 2.684 0.669
O 1.426 3.864 -1.232
C 2.963 1.863 2.487
C 3.841 -0.835 1.893
O 1.980 -2.683 2.374
H -1.316 -4.633 -3.838
H -4.377 -3.256 -3.741
H -1.876 -1.682 -5.351
H -4.951 0.274 -0.782
H -2.706 1.856 -2.731
H -1.877 0.656 2.848
H -2.842 3.626 1.657
H 2.266 1.916 4.426
H 4.560 3.144 2.280
H 5.441 -1.283 3.108
H 4.489 -0.918 -0.068
H 0.752 -2.623 1.025

## COC(=S)CCC#N

Double bond: C3=S4
Triple bond: C7#N8

Angles: C1–O2–C3 118°, O2–C3–S4 126°, O2–C3–C5 109°, S4–C3–C5 125°, C3–C5–C6 114°, C5–C6–C7 112°, C6–C7–N8 178°

15
COC(=S)CCC#N
C -0.581 -3.975 -3.272
O -0.903 -2.702 -0.906
C -0.533 -0.220 -0.856
S 0.275 1.522 -3.259
C -1.054 0.745 1.776
C 0.277 3.216 2.420
C 3.019 2.887 2.577
N 5.176 2.575 2.741
H -0.943 -5.950 -2.868
H -1.912 -3.242 -4.655
H 1.334 -3.698 -3.962
H -0.548 -0.732 3.116
H -3.093 1.026 1.923
H -0.127 4.638 0.991
H -0.390 3.911 4.239

## CC[C@H]1CC[C@@H]([SiH3])CC1

Angles: C1–C2–C3 114°, C2–C3–C4 113°, C2–C3–C9 111°, C4–C3–C9 110°, C3–C4–C5 112°, C4–C5–C6 112°, C5–C6–Si7 113°, C5–C6–C8 110°, Si7–C6–C8 114°, C6–C8–C9 112°, C3–C9–C8 112°

C6 [C@@H]: H20, Si7, C8 clockwise seen from C5

27
CC[C@H]1CC[C@@H]([SiH3])CC1
C -2.380 -4.210 4.175
C -1.685 -1.440 3.823
C 0.202 -0.950 1.700
C -0.831 -1.692 -0.892
C 1.074 -1.164 -2.992
C 1.934 1.606 -3.027
Si -0.517 3.834 -4.314
C 2.929 2.367 -0.410
C 1.013 1.819 1.672
H -3.373 -4.961 2.536
H -3.604 -4.462 5.810
H -0.692 -5.354 4.469
H -3.393 -0.331 3.460
H -0.889 -0.711 5.584
H 1.890 -2.104 2.061
H -1.339 -3.689 -0.921
H -2.575 -0.627 -1.231
H 2.731 -2.367 -2.689
H 0.280 -1.703 -4.821
H 3.492 1.779 -4.382
H -2.864 3.930 -2.802
H -1.203 3.039 -6.904
H 0.549 6.415 -4.411
H 4.651 1.287 -0.020
H 3.462 4.359 -0.384
H -0.670 2.995 1.408
H 1.806 2.328 3.508